Computed vibrations of C[S@@](=O)[C@H]1C(=O)OC[C@@H]1Br, C5H7BrO3S (isolated molecules, harmonic)

Harmonic vibrations (cm^-1): 59, 63, 120, 133, 165, 220, 231, 276, 318, 333, 369, 508, 589, 652, 686, 707, 753, 831, 888, 955, 962, 966, 1029, 1053, 1096, 1122, 1170, 1191, 1230, 1245, 1280, 1310, 1338, 1403, 1459, 1472, 1515, 1840, 3043, 3059, 3134, 3148, 3153, 3163, 3163
Zero-point energy: 76.3 kcal/mol
Entropy at 298.15 K (vibrations below 60 cm^-1 counted as 60): 432.5 J/(mol K)
Rotational constants (GHz): 1.252, 0.556, 0.469